Calculated interaction energies of COCN=C=N and hydrogen sulfide (S), C···S (isolated molecules, molecules kept rigid in the shapes that they have in contact, zero with the same shapes far apart, machine-learned potential, ±0.4 kJ/mol)

distance (Å)	energy (kJ/mol)
3.10	-12.8
3.30	-19.1
3.50	-20.7
3.70	-19.7
3.90	-17.6
4.20	-14.0
4.50	-10.6
5.00	-6.5
5.50	-3.9
6.50	-1.5
7.50	-0.6
9.50	-0.2